Computed reaction enthalpies from bond strengths (isolated molecules, 298.15 K, bond dissociation enthalpies in kJ/mol, from a machine-learned potential, ±2 kJ/mol)

FC1CCN(c2ccccc2)C1 + hydrogen fluoride (F) -> fluorine (FF) + c1ccc(N2CCCC2)cc1: ΔH 473.5 kJ/mol
  broken: F-C in FC1CCN(c2ccccc2)C1 474.3, F-H in hydrogen fluoride (F) 570.3
  formed: F-F in fluorine (FF) 160.4, C-H in c1ccc(N2CCCC2)cc1 410.7

CC(C)COC(=O)C(N)CN + hydrogen peroxide (OO) -> NCC(N)O + CC(C)COC(=O)O: ΔH -297.4 kJ/mol
  broken: C-C in CC(C)COC(=O)C(N)CN 357.1, O-O in hydrogen peroxide (OO) 209.5
  formed: C-O in NCC(N)O 397.1, C-O in CC(C)COC(=O)O 466.9